Acidities of FCCCCS, computed (isolated molecules, 298.15 K, ±0.018 eV)

ion formed: atom, deprotonation enthalpy (eV)
- FCCCC[S-]: S, 15.179